# Conformers (computed, gas phase, atoms numbered as in the SMILES, hydrogens last, ±0.4 kJ/mol)

## CC(=O)O[C@H](CCF)c1ccc(Cl)cc1

conformer	shape	relative energy (kJ/mol)
1	C1-C2-O4-C5 -177°; C2-O4-C5-C6 -160°; O4-C5-C6-C7 64°; C5-C6-C7-F8 61°; O4-C5-C9-C10 -130°	0.0
2	C1-C2-O4-C5 -176°; C2-O4-C5-C6 -160°; O4-C5-C6-C7 64°; C5-C6-C7-F8 63°; O4-C5-C9-C10 -121°	0.3
3	C1-C2-O4-C5 -180°; C2-O4-C5-C6 -84°; O4-C5-C6-C7 -176°; C5-C6-C7-F8 -57°; O4-C5-C9-C10 45°	2.4
4	C1-C2-O4-C5 175°; C2-O4-C5-C6 -96°; O4-C5-C6-C7 63°; C5-C6-C7-F8 -74°; O4-C5-C9-C10 -137°	4.5
5	C1-C2-O4-C5 -178°; C2-O4-C5-C6 -156°; O4-C5-C6-C7 -62°; C5-C6-C7-F8 178°; O4-C5-C9-C10 25°	6.8

## CC(=O)O[C@H](CCF)c1ccc(F)cc1

conformer	shape	relative energy (kJ/mol)
1	C1-C2-O4-C5 -177°; C2-O4-C5-C6 -160°; O4-C5-C6-C7 63°; C5-C6-C7-F8 63°; O4-C5-C9-C10 -127°	0.0
2	C1-C2-O4-C5 -176°; C2-O4-C5-C6 -159°; O4-C5-C6-C7 178°; C5-C6-C7-F8 -61°; O4-C5-C9-C10 54°	0.1
3	C1-C2-O4-C5 -178°; C2-O4-C5-C6 -84°; O4-C5-C6-C7 -177°; C5-C6-C7-F8 -59°; O4-C5-C9-C10 -135°	2.6
4	C1-C2-O4-C5 -176°; C2-O4-C5-C6 -158°; O4-C5-C6-C7 63°; C5-C6-C7-F8 178°; O4-C5-C9-C10 -120°	3.7
5	C1-C2-O4-C5 176°; C2-O4-C5-C6 -95°; O4-C5-C6-C7 62°; C5-C6-C7-F8 -74°; O4-C5-C9-C10 -133°	4.7